**Heats of reaction, computed (isolated molecules, 298.15 K, ±3 kJ/mol)**

reaction: type; ΔH (kJ/mol)
- CC(=O)OCC(C)CC(N)=O + O (water) ⇌ CC(=O)O (acetic acid) + CC(CO)CC(N)=O: hydrolysis of the C(=O)-O bond; 17.4
- CC(=O)OCC(C)CC(N)=O + ClCl (chlorine) ⇌ CC(=O)OC(Cl)C(C)CC(N)=O + Cl (hydrogen chloride): chlorination of a saturated carbon; -124.3
- CC(=O)OCC(C)CC(N)=O + C (methane) ⇌ CCC(C)COC(C)=O + NC=O (formamide): exchange of groups with methane; 47.0
- CC(=O)OCC(C)CC(N)=O + C (methane) ⇌ CC(C)CC(N)=O + COC(C)=O (methyl acetate): exchange of groups with methane; 30.1
- FC(F)(F)c1cc(Cl)c2c(c1)CCCC2 + ClCl (chlorine) ⇌ FC(F)(F)c1cc(Cl)c2c(c1)CC(Cl)CC2 + Cl (hydrogen chloride): chlorination of a saturated carbon; -130.3
- FC(F)(F)c1cc(Cl)c2c(c1)CCCC2 + O[N+](=O)[O-] (nitric acid) ⇌ O=[N+]([O-])c1c(C(F)(F)F)cc2c(c1Cl)CCCC2 + O (water): nitration of the aromatic ring with nitric acid; -78.9
- FC(F)(F)c1cc(Cl)c2c(c1)CCCC2 + ClCl (chlorine) ⇌ FC(F)(F)c1cc(Cl)c2c(c1Cl)CCCC2 + Cl (hydrogen chloride): chlorination of the aromatic ring; -108.9
- FC(F)(F)c1cc(Cl)c2c(c1)CCCC2 + O[N+](=O)[O-] (nitric acid) ⇌ O=[N+]([O-])c1c(C(F)(F)F)cc(Cl)c2c1CCCC2 + O (water): nitration of the aromatic ring with nitric acid; -91.5
- CC(=O)Oc1cc(Br)n[nH]1 + C (methane) ⇌ CC (ethane) + O=COc1cc(Br)n[nH]1: exchange of groups with methane; 46.0
- CC(=O)Oc1cc(Br)n[nH]1 + ClCl (chlorine) ⇌ O=C(CCl)Oc1cc(Br)n[nH]1 + Cl (hydrogen chloride): chlorination of a saturated carbon; -90.4
- CC(=O)Oc1cc(Br)n[nH]1 + O[N+](=O)[O-] (nitric acid) ⇌ CC(=O)Oc1[nH]nc(Br)c1[N+](=O)[O-] + O (water): nitration of the aromatic ring with nitric acid; -93.1
- CC(=O)Oc1cc(Br)n[nH]1 + O (water) ⇌ CC(=O)O (acetic acid) + Oc1cc(Br)n[nH]1: hydrolysis of the C(=O)-O bond; -4.9